Calculated enthalpies of isomers (gas phase, 298.15 K)

C11H14BrFN4O3 (±1.3 kJ/mol):

isomer: enthalpy above the lowest of these (kJ/mol)
- C[C@H]1CCC[C@@](Br)(OC(=O)C(=O)n2nnc(F)n2)CC1: 0.0
- C[C@H]1CCC[C@](Br)(OC(=O)C(=O)n2nnc(F)n2)CC1: 1.0

C11H16O (±0.9 kJ/mol):

- OC[C@@H]1C=C[C@H](C2CCC2)C=C1: 0.0
- OC[C@@H]1C=C[C@@H](C2CCC2)C=C1: 3.9

C10H6N2 (±2 kJ/mol):

- N#Cc1cccc2cnccc12: 6.7
- N#Cc1cccc2ccncc12: 9.8
- N#Cc1cccc2ncccc12: 0.0
- C#Cc1ccnc2cccnc12: 164.0
- N#Cc1ccc2cccnc2c1: 3.3
- C=Cc1cccc(C#N)c1C#N: 98.0

C11H9F3O (±3 kJ/mol):

- O=C[C@H](/C=C/c1ccc(F)cc1)C(F)F: 90.0
- CC(=O)/C=C/c1ccc(C(F)(F)F)cc1: 0.0
- FC(F)(F)OC1=C[C@H](c2ccccc2)C1: 105.9
- O=C1CC[C@H]1c1ccc(C(F)(F)F)cc1: 34.2